## Computed isomers (gas phase, 298.15 K, ±1.2 kJ/mol)

### C12H13N9O

isomer: enthalpy above the lowest of these (kJ/mol)
- CC[C@@H](Nc1nn[nH]n1)c1ccc2cnnnc2c1/C=N/O: 0
- CC[C@@H](Nc1nn[nH]n1)c1ccc2cnnnc2c1/C=N\O: 5

### C9H10O4

- COC(=O)CO/C=C/c1ccco1: 0
- COC(=O)CO/C=C\c1ccco1: 3